## Electron affinities of radicals, computed (isolated molecules, 298.15 K, ±0.03 eV)

radical: anion | electron affinity (eV)
Cc1cccc([N]Cc2ccccc2)c1: Cc1cccc([N-]Cc2ccccc2)c1 | 1.825
Clc1cccc([N]CCc2ccccc2)c1: Clc1cccc([N-]CCc2ccccc2)c1 | 2.045
Clc1cccc([N]Cc2ccccc2)c1: Clc1cccc([N-]Cc2ccccc2)c1 | 2.157